Conformers (computed, gas phase, atoms numbered as in the SMILES, hydrogens last, from a machine-learned potential, ±0.4 kJ/mol):

C=CC[C@@H]1CC[C@H]1P(C)C

conformer	shape	energy above the lowest (kJ/mol)
1	C1-C2-C3-C4 117°; C2-C3-C4-C5 -67°; C6-C7-P8-C9 -175°	0.00
2	C1-C2-C3-C4 -118°; C2-C3-C4-C5 -65°; C6-C7-P8-C9 -74°	0.87
3	C1-C2-C3-C4 118°; C2-C3-C4-C5 172°; C6-C7-P8-C9 -80°	1.73
4	C1-C2-C3-C4 116°; C2-C3-C4-C5 56°; C6-C7-P8-C9 -173°	2.06
5	C1-C2-C3-C4 -114°; C2-C3-C4-C5 173°; C6-C7-P8-C9 164°	2.43

C=CC[C@@H]1CC[C@@H]1[N+](=O)[O-]

conformer	shape	energy above the lowest (kJ/mol)
1	C1-C2-C3-C4 115°; C2-C3-C4-C5 -74°; C6-C7-N8-O9 -2°	0.00
2	C1-C2-C3-C4 115°; C2-C3-C4-C5 178°; C6-C7-N8-O9 163°	1.56
3	C1-C2-C3-C4 -113°; C2-C3-C4-C5 176°; C6-C7-N8-O9 -42°	2.40
4	C1-C2-C3-C4 -118°; C2-C3-C4-C5 -67°; C6-C7-N8-O9 -18°	2.43
5	C1-C2-C3-C4 -121°; C2-C3-C4-C5 179°; C6-C7-N8-O9 160°	2.74

C=CC[C@@H]1CC[C@H]1[N+](=O)[O-]

conformer	shape	energy above the lowest (kJ/mol)
1	C1-C2-C3-C4 -112°; C2-C3-C4-C5 172°; C6-C7-N8-O9 63°	0.00
2	C1-C2-C3-C4 116°; C2-C3-C4-C5 171°; C6-C7-N8-O9 -138°	1.62
3	C1-C2-C3-C4 115°; C2-C3-C4-C5 -70°; C6-C7-N8-O9 -37°	2.19
4	C1-C2-C3-C4 108°; C2-C3-C4-C5 50°; C6-C7-N8-O9 -138°	2.63
5	C1-C2-C3-C4 -118°; C2-C3-C4-C5 -67°; C6-C7-N8-O9 -30°	3.31

C=CC[C@@H]1CC[C@@H]1[SiH3]

conformer	shape	energy above the lowest (kJ/mol)
1	C1-C2-C3-C4 115°; C2-C3-C4-C5 -69°	0.00
2	C1-C2-C3-C4 -120°; C2-C3-C4-C5 -179°	0.63
3	C1-C2-C3-C4 117°; C2-C3-C4-C5 176°	0.72
4	C1-C2-C3-C4 -119°; C2-C3-C4-C5 -67°	0.86
5	C1-C2-C3-C4 2°; C2-C3-C4-C5 179°	0.92

C=CC[C@@H]1CC[C@H]1c1ccc(C(F)(F)F)cc1

conformer	shape	energy above the lowest (kJ/mol)
1	C1-C2-C3-C4 -117°; C2-C3-C4-C5 171°; C6-C7-C8-C9 51°; C10-C11-C12-F13 -33°	0.00
2	C1-C2-C3-C4 115°; C2-C3-C4-C5 -69°; C6-C7-C8-C9 51°; C10-C11-C12-F13 -152°	0.99
3	C1-C2-C3-C4 120°; C2-C3-C4-C5 173°; C6-C7-C8-C9 51°; C10-C11-C12-F13 132°	1.43
4	C1-C2-C3-C4 -117°; C2-C3-C4-C5 -67°; C6-C7-C8-C9 52°; C10-C11-C12-F13 -151°	1.77
5	C1-C2-C3-C4 116°; C2-C3-C4-C5 -68°; C6-C7-C8-C9 131°; C10-C11-C12-F13 -30°	3.25

C=CC[C@@H]1CC[C@@H]1c1ccc(OC)cc1

conformer	shape	energy above the lowest (kJ/mol)
1	C1-C2-C3-C4 116°; C2-C3-C4-C5 -74°; C6-C7-C8-C9 12°; C10-C11-O12-C13 2°	0.00
2	C1-C2-C3-C4 -1°; C2-C3-C4-C5 -75°; C6-C7-C8-C9 11°; C10-C11-O12-C13 1°	1.83
3	C1-C2-C3-C4 112°; C2-C3-C4-C5 179°; C6-C7-C8-C9 -24°; C10-C11-O12-C13 -178°	1.99
4	C1-C2-C3-C4 2°; C2-C3-C4-C5 -178°; C6-C7-C8-C9 162°; C10-C11-O12-C13 -179°	2.11
5	C1-C2-C3-C4 -118°; C2-C3-C4-C5 -74°; C6-C7-C8-C9 -167°; C10-C11-O12-C13 -1°	2.49